## Bonds broken and formed, calculated (gas phase, 298.15 K, bond dissociation enthalpies in kcal/mol, machine-learned potential, ±0.5 kcal/mol)

[N-]=[N+]=NC1CCCO1 + OO -> O + [N-]=[N+]=NC1CC(O)CO1: ΔH -65.1 kcal/mol
  broken: H-C in [N-]=[N+]=NC1CCCO1 98.5, O-O in OO 50.1
  formed: H-O in O 118.6, C-O in [N-]=[N+]=NC1CC(O)CO1 95.1